Enthalpies of isomers of C8H12O5S (computed, isolated molecules, 298.15 K, machine-learned potential, ±0.2 kcal/mol)

{"isomer": "CS(=O)(=O)[C@H]1C[C@H](C(=O)O)CCC1=O", "enthalpy_above_the_lowest_of_these_kcal_per_mol": 0.0}
{"isomer": "CS(=O)(=O)[C@H]1C[C@@H](C(=O)O)CCC1=O", "enthalpy_above_the_lowest_of_these_kcal_per_mol": 3.0}